Computed electron affinities of radicals (gas phase, 298.15 K, machine-learned potential, ±3 kJ/mol)

radical	anion	electron affinity (kJ/mol)
[CH2]C(=O)N(c1cc(C=O)nnn1)P(C)COC	[CH2-]C(=O)N(c1cc(C=O)nnn1)P(C)COC	279.9
CO[CH]S(=O)(=O)c1cc(O)cc2c1NCC2Sc1cccnc1	CO[CH-]S(=O)(=O)c1cc(O)cc2c1NCC2Sc1cccnc1	230.1
COCS(=O)(=O)c1cc([O])cc2c1NCC2Sc1cccnc1	COCS(=O)(=O)c1cc([O-])cc2c1NCC2Sc1cccnc1	246.1
COCS(=O)(=O)c1cc(O)cc2c1[N]CC2Sc1cccnc1	COCS(=O)(=O)c1cc(O)cc2c1[N-]CC2Sc1cccnc1	242.8